# Enthalpies of homolysis, computed (isolated molecules, 298.15 K, some bonds left out, machine-learned potential, ±0.02 eV)

## cyclobutylcyclobutane (C1CC(C2CCC2)C1)

bond: radicals formed, enthalpy of homolysis (eV)
C-H: [CH]1CCC1C1CCC1 + hydrogen atom ([H]), 4.344
C-H: [CH]1CC(C2CCC2)C1 + hydrogen atom ([H]), 4.328
C-H: C1C[C](C2CCC2)C1 + hydrogen atom ([H]), 4.230
C-C: [CH]1CCC1 + [CH]1CCC1, 3.952

## C=CC1(P(C)C)CC1CC(=O)c1nnon1

C-H: [CH]=CC1(P(C)C)CC1CC(=O)c1nnon1 + hydrogen atom ([H]), 4.841
C-H: C=CC1(P(C)C)[CH]C1CC(=O)c1nnon1 + hydrogen atom ([H]), 4.725
C-H: C=CC1(P(C)C)C[C]1CC(=O)c1nnon1 + hydrogen atom ([H]), 4.643
C-H: C=[C]C1(P(C)C)CC1CC(=O)c1nnon1 + hydrogen atom ([H]), 4.580
C-C: C=CC1(P(C)C)CC1C[C]=O + [c]1nnon1, 4.530
C-C: vinyl radical ([CH]=C) + CP(C)[C]1CC1CC(=O)c1nnon1, 4.458
C-H: [CH2]P(C)C1(C=C)CC1CC(=O)c1nnon1 + hydrogen atom ([H]), 4.219
C-C: C=CC1(P(C)C)[CH]C1 + [CH2]C(=O)c1nnon1, 4.077
C-H: C=CC1(P(C)C)CC1[CH]C(=O)c1nnon1 + hydrogen atom ([H]), 3.818
C-C: [CH2]C1CC1(C=C)P(C)C + O=[C]c1nnon1, 3.778
C-P: C=CC1([P]C)CC1CC(=O)c1nnon1 + methyl radical ([CH3]), 3.271
C-P: C=C[C]1CC1CC(=O)c1nnon1 + C[P]C, 3.081

## CC(=O)OCOC(=O)NCS(C)(=O)=O

N-H: CC(=O)OCOC(=O)[N]CS(C)(=O)=O + hydrogen atom ([H]), 4.901
C-H: [CH2]S(=O)(=O)CNC(=O)OCOC(C)=O + hydrogen atom ([H]), 4.553
C-N: CC(=O)OCO[C]=O + CS(=O)(=O)C[NH], 4.540
C-H: CC(=O)O[CH]OC(=O)NCS(C)(=O)=O + hydrogen atom ([H]), 4.454
C-N: CC(=O)OCOC([NH])=O + [CH2]S(C)(=O)=O, 4.406
C-H: [CH2]C(=O)OCOC(=O)NCS(C)(=O)=O + hydrogen atom ([H]), 4.334
C-O: CC(=O)OC[O] + CS(=O)(=O)CN[C]=O, 4.295
C-O: acetyl radical (C[C]=O) + CS(=O)(=O)CNC(=O)OC[O], 4.231
C-C: methyl radical ([CH3]) + CS(=O)(=O)CNC(=O)OCO[C]=O, 4.185
C-H: CC(=O)OCOC(=O)N[CH]S(C)(=O)=O + hydrogen atom ([H]), 4.176
C-O: [CH2]OC(C)=O + CS(=O)(=O)CNC([O])=O, 4.059
C-O: CC([O])=O + [CH2]OC(=O)NCS(C)(=O)=O, 3.972
C-S: CC(=O)OCOC(=O)NC[S](=O)=O + methyl radical ([CH3]), 3.187
C-S: [CH2]NC(=O)OCOC(C)=O + C[S](=O)=O, 2.909

## Nc1cccc(NCBr)c1

C-H: Nc1cc[c]c(NCBr)c1 + hydrogen atom ([H]), 4.956
C-H: Nc1[c]ccc(NCBr)c1 + hydrogen atom ([H]), 4.955
C-H: Nc1[c]c(NCBr)ccc1 + hydrogen atom ([H]), 4.925
C-H: Nc1c[c]cc(NCBr)c1 + hydrogen atom ([H]), 4.885
C-N: amino radical ([NH2]) + BrCNc1c[c]ccc1, 4.542
C-N: Nc1c[c]ccc1 + [NH]CBr, 4.510
C-H: Nc1cccc(N[CH]Br)c1 + hydrogen atom ([H]), 4.174
N-H: Nc1cccc([N]CBr)c1 + hydrogen atom ([H]), 3.969
N-H: [NH]c1cccc(NCBr)c1 + hydrogen atom ([H]), 3.967
C-N: [NH]c1cccc(N)c1 + [CH2]Br, 3.328
C-Br: [CH2]Nc1cccc(N)c1 + bromine atom ([Br]), 2.847

## C[Si](C)(C)OC=CF

C-F: [CH]=CO[Si](C)(C)C + fluorine atom ([F]), 5.291
C-H: C[Si](C)(C)OC=[C]F + hydrogen atom ([H]), 5.012
C-O: C[Si](C)(C)[O] + [CH]=CF, 4.816
C-H: C[Si](C)(C)O[C]=CF + hydrogen atom ([H]), 4.763
C-H: [CH2][Si](C)(C)OC=CF + hydrogen atom ([H]), 4.396
O-Si: C[Si](C)C + [O]C=CF, 4.184
C-Si: methyl radical ([CH3]) + C[Si](C)OC=CF, 4.092

## COC(=O)C1CCC(SC)CC1

C-O: methoxy radical (C[O]) + CSC1CCC([C]=O)CC1, 4.347
C-H: COC(=O)C1C[CH]C(SC)CC1 + hydrogen atom ([H]), 4.326
C-H: COC(=O)C1[CH]CC(SC)CC1 + hydrogen atom ([H]), 4.320
C-H: [CH2]OC(=O)C1CCC(SC)CC1 + hydrogen atom ([H]), 4.305
C-H: [CH2]SC1CCC(C(=O)OC)CC1 + hydrogen atom ([H]), 4.048
C-C: CO[C]=O + CSC1CC[CH]CC1, 4.030
C-H: COC(=O)C1CC[C](SC)CC1 + hydrogen atom ([H]), 4.023
C-H: COC(=O)[C]1CCC(SC)CC1 + hydrogen atom ([H]), 3.960
C-O: methyl radical ([CH3]) + CSC1CCC(C([O])=O)CC1, 3.793
C-S: COC(=O)C1CCC([S])CC1 + methyl radical ([CH3]), 3.199
C-S: COC(=O)C1CC[CH]CC1 + C[S], 3.159

## C=CC(SC=CC(=O)OC)C(C)(C)C

C-H: C=CC(SC=[C]C(=O)OC)C(C)(C)C + hydrogen atom ([H]), 4.890
C-H: [CH]=CC(SC=CC(=O)OC)C(C)(C)C + hydrogen atom ([H]), 4.832
C-C: [CH]=CSC(C=C)C(C)(C)C + CO[C]=O, 4.661
C-H: C=[C]C(SC=CC(=O)OC)C(C)(C)C + hydrogen atom ([H]), 4.650
C-H: C=CC(S[C]=CC(=O)OC)C(C)(C)C + hydrogen atom ([H]), 4.595
C-H: [CH2]C(C)(C)C(C=C)SC=CC(=O)OC + hydrogen atom ([H]), 4.432
C-O: C=CC(SC=C[C]=O)C(C)(C)C + methoxy radical (C[O]), 4.303
C-H: [CH2]OC(=O)C=CSC(C=C)C(C)(C)C + hydrogen atom ([H]), 4.283
C-C: vinyl radical ([CH]=C) + COC(=O)C=CS[CH]C(C)(C)C, 4.088
C-S: C=CC([S])C(C)(C)C + [CH]=CC(=O)OC, 3.885
C-O: C=CC(SC=CC([O])=O)C(C)(C)C + methyl radical ([CH3]), 3.781
C-H: C=C[C](SC=CC(=O)OC)C(C)(C)C + hydrogen atom ([H]), 3.753
C-C: C=CC(SC=CC(=O)OC)[C](C)C + methyl radical ([CH3]), 3.725
C-C: C=C[CH]SC=CC(=O)OC + tert-butyl radical (C[C](C)C), 2.984
C-S: C=C[CH]C(C)(C)C + COC(=O)C=C[S], 2.438

## CCc1ccc(N(C(=O)OC)S(=O)(=O)c2nn[nH]n2)[nH]1

C-H: CCc1c[c]c(N(C(=O)OC)S(=O)(=O)c2nn[nH]n2)[nH]1 + hydrogen atom ([H]), 5.219
C-H: CCc1[c]cc(N(C(=O)OC)S(=O)(=O)c2nn[nH]n2)[nH]1 + hydrogen atom ([H]), 5.178
C-N: CCc1cc[c][nH]1 + COC(=O)[N]S(=O)(=O)c1nn[nH]n1, 5.045
C-C: ethyl radical ([CH2]C) + COC(=O)N(c1cc[c][nH]1)S(=O)(=O)c1nn[nH]n1, 4.781
C-H: [CH2]Cc1ccc(N(C(=O)OC)S(=O)(=O)c2nn[nH]n2)[nH]1 + hydrogen atom ([H]), 4.422
C-H: [CH2]OC(=O)N(c1ccc(CC)[nH]1)S(=O)(=O)c1nn[nH]n1 + hydrogen atom ([H]), 4.355
C-O: CCc1ccc(N([C]=O)S(=O)(=O)c2nn[nH]n2)[nH]1 + methoxy radical (C[O]), 4.346
N-H: CCC1=CC=C(N(C(=O)OC)S(=O)(=O)c2nn[nH]n2)[N]1 + hydrogen atom ([H]), 4.026
N-H: CCc1ccc(N(C(=O)OC)S(=O)(=O)C2=N[N]N=N2)[nH]1 + hydrogen atom ([H]), 4.004
C-S: CCc1ccc(N(C(=O)OC)[S](=O)=O)[nH]1 + [c]1nn[nH]n1, 3.807
C-C: methyl radical ([CH3]) + [CH2]c1ccc(N(C(=O)OC)S(=O)(=O)c2nn[nH]n2)[nH]1, 3.274
C-N: CCc1ccc([N]S(=O)(=O)c2nn[nH]n2)[nH]1 + CO[C]=O, 2.774
N-S: CCc1ccc([N]C(=O)OC)[nH]1 + O=[S](=O)c1nn[nH]n1, 2.044